Calculated reaction enthalpies from bond strengths (gas phase, 298.15 K, bond dissociation enthalpies in kJ/mol, machine-learned potential, ±2 kJ/mol)

CSSCC(F)(F)F + hydrogen bromide, Br -> FC(F)(F)CSSCBr + hydrogen, [H][H]: ΔH 65 kJ/mol
  broken: C-H in CSSCC(F)(F)F 402, Br-H in hydrogen bromide, Br 365
  formed: C-Br in FC(F)(F)CSSCBr 267, H-H in hydrogen, [H][H] 435